Computed vibrations (gas phase, harmonic):

C#C[C@H]1CCN[C@H]2CC[C@@H]2C1, C10H15N

Harmonic vibrations (cm^-1): 70, 123, 136, 185, 238, 277, 303, 343, 358, 398, 472, 504, 514, 556, 642, 646, 646, 760, 785, 828, 848, 859, 921, 937, 948, 957, 1005, 1034, 1058, 1083, 1096, 1115, 1140, 1159, 1198, 1215, 1230, 1233, 1250, 1260, 1276, 1295, 1306, 1316, 1338, 1363, 1374, 1391, 1393, 1412, 1483, 1488, 1490, 1499, 1502, 1514, 2166, 3014, 3020, 3022, 3029, 3037, 3038, 3058, 3061, 3084, 3086, 3087, 3122, 3133, 3462, 3499
Zero-point energy: 608 kJ/mol
Entropy at 298.15 K (vibrations below 60 cm^-1 counted as 60): 409.0 J/(mol K)
Rotational constants (GHz): 2.001, 0.784, 0.597

C#C[C@H]1CCN[C@@H]2CC[C@@H]2C1, C10H15N

Harmonic vibrations (cm^-1): 77, 102, 131, 187, 260, 278, 299, 329, 372, 405, 454, 530, 594, 638, 645, 650, 685, 731, 790, 808, 829, 881, 896, 937, 953, 970, 983, 1010, 1051, 1066, 1096, 1118, 1141, 1180, 1191, 1219, 1225, 1250, 1260, 1268, 1278, 1288, 1309, 1340, 1346, 1358, 1381, 1397, 1407, 1422, 1470, 1476, 1485, 1491, 1498, 1504, 2165, 2967, 2978, 3026, 3035, 3043, 3060, 3064, 3068, 3076, 3084, 3088, 3114, 3131, 3462, 3521
Zero-point energy: 609 kJ/mol
Entropy at 298.15 K (vibrations below 60 cm^-1 counted as 60): 406.5 J/(mol K)
Rotational constants (GHz): 1.668, 0.956, 0.824

C#CCCC=C=Cc1ccc(F)cc1, C13H11F

Harmonic vibrations (cm^-1): 29, 38, 62, 91, 112, 160, 194, 238, 291, 320, 344, 371, 413, 420, 426, 502, 518, 574, 636, 638, 653, 656, 704, 753, 778, 822, 828, 853, 858, 888, 901, 946, 957, 977, 1018, 1033, 1067, 1112, 1137, 1176, 1208, 1220, 1251, 1266, 1296, 1320, 1335, 1369, 1380, 1426, 1471, 1479, 1487, 1552, 1641, 1656, 2012, 2175, 3035, 3048, 3074, 3093, 3133, 3143, 3182, 3194, 3214, 3217, 3462
Zero-point energy: 513 kJ/mol
Entropy at 298.15 K (vibrations below 60 cm^-1 counted as 60): 477.4 J/(mol K)
Rotational constants (GHz): 1.477, 0.356, 0.321

FC(F)[C@]1(Sc2cc[nH]c2CCCc2ccsn2)CCCCN1, C16H21F2N3S2

Harmonic vibrations (cm^-1): 15, 18, 33, 36, 44, 73, 77, 90, 104, 122, 162, 168, 195, 215, 225, 262, 268, 289, 317, 328, 343, 382, 388, 394, 448, 465, 473, 486, 500, 524, 541, 573, 583, 589, 647, 649, 666, 686, 708, 735, 740, 756, 777, 810, 825, 846, 850, 856, 862, 880, 883, 901, 910, 944, 947, 948, 1002, 1004, 1011, 1054, 1079, 1082, 1087, 1096, 1098, 1101, 1130, 1142, 1157, 1175, 1177, 1193, 1195, 1213, 1224, 1234, 1286, 1296, 1301, 1307, 1324, 1352, 1369, 1370, 1379, 1380, 1384, 1389, 1394, 1397, 1423, 1427, 1438, 1478, 1482, 1482, 1489, 1490, 1496, 1498, 1510, 1510, 1516, 1543, 1598, 2980, 3038, 3039, 3042, 3047, 3051, 3052, 3080, 3086, 3089, 3094, 3101, 3101, 3104, 3107, 3220, 3247, 3252, 3274, 3527, 3654
Zero-point energy: 942 kJ/mol
Entropy at 298.15 K (vibrations below 60 cm^-1 counted as 60): 646.3 J/(mol K)
Rotational constants (GHz): 0.555, 0.105, 0.101

CSCNC(=O)c1cccc(OC(C)=O)c1, C11H13NO3S

Harmonic vibrations (cm^-1): 24, 33, 45, 56, 70, 81, 89, 102, 151, 168, 184, 235, 273, 306, 319, 329, 373, 429, 439, 491, 535, 558, 568, 600, 666, 680, 702, 713, 752, 771, 791, 823, 876, 906, 930, 943, 964, 979, 1002, 1019, 1028, 1039, 1064, 1071, 1103, 1152, 1175, 1230, 1249, 1265, 1299, 1313, 1340, 1346, 1365, 1410, 1462, 1466, 1474, 1480, 1487, 1487, 1517, 1550, 1639, 1656, 1735, 1820, 3050, 3068, 3079, 3141, 3142, 3149, 3153, 3185, 3196, 3211, 3218, 3219, 3618
Zero-point energy: 596 kJ/mol
Entropy at 298.15 K (vibrations below 60 cm^-1 counted as 60): 556.1 J/(mol K)
Rotational constants (GHz): 0.745, 0.244, 0.200

NNc1c(C(F)(F)F)c(C(N)=O)cc2cncnc12, C10H8F3N5O

Harmonic vibrations (cm^-1): 50, 76, 83, 85, 117, 153, 166, 187, 202, 229, 260, 265, 305, 320, 335, 356, 380, 401, 436, 472, 504, 525, 551, 561, 587, 602, 613, 640, 662, 682, 730, 750, 760, 787, 829, 867, 875, 938, 944, 949, 1000, 1006, 1091, 1109, 1116, 1163, 1185, 1204, 1208, 1247, 1266, 1322, 1332, 1349, 1378, 1406, 1421, 1454, 1475, 1492, 1557, 1609, 1625, 1631, 1658, 1697, 1772, 3158, 3194, 3199, 3484, 3574, 3592, 3595, 3728
Zero-point energy: 500 kJ/mol
Entropy at 298.15 K (vibrations below 60 cm^-1 counted as 60): 526.6 J/(mol K)
Rotational constants (GHz): 0.577, 0.332, 0.230